Computed vibrations (gas phase, harmonic)

COC(=O)C[C@@H](C)OC(=O)CP(C)C, C9H17O4P

Frequencies (harmonic, cm-1): 28, 48, 59, 74, 89, 106, 110, 143, 169, 190, 204, 210, 216, 228, 241, 269, 277, 299, 311, 412, 428, 443, 467, 589, 650, 684, 708, 728, 756, 788, 808, 843, 862, 870, 901, 927, 944, 954, 974, 999, 1050, 1099, 1136, 1144, 1163, 1187, 1210, 1219, 1227, 1290, 1303, 1318, 1334, 1342, 1388, 1401, 1422, 1454, 1465, 1467, 1469, 1476, 1480, 1484, 1496, 1497, 1508, 1508, 1777, 1794, 3023, 3026, 3049, 3059, 3065, 3071, 3096, 3112, 3113, 3124, 3128, 3130, 3138, 3140, 3142, 3151, 3179
Zero-point energy: 675 kJ/mol
Entropy at 298.15 K (vibrations below 60 cm^-1 counted as 60): 556.5 J/(mol K)
Rotational constants (GHz): 0.835, 0.423, 0.333

COC(=O)C[C@@H](C)OC(=O)C[S@@](C)=O, C8H14O5S

Frequencies (harmonic, cm-1): 24, 45, 61, 75, 97, 109, 117, 155, 174, 193, 212, 221, 241, 268, 287, 299, 318, 369, 414, 435, 439, 465, 591, 652, 683, 698, 762, 829, 842, 869, 896, 924, 945, 966, 991, 1008, 1049, 1097, 1116, 1137, 1144, 1164, 1187, 1218, 1225, 1229, 1291, 1306, 1340, 1348, 1389, 1401, 1424, 1450, 1458, 1468, 1475, 1481, 1497, 1498, 1508, 1509, 1780, 1789, 3048, 3050, 3066, 3076, 3088, 3099, 3133, 3140, 3143, 3152, 3156, 3165, 3168, 3182
Zero-point energy: 588 kJ/mol
Entropy at 298.15 K (vibrations below 60 cm^-1 counted as 60): 538.0 J/(mol K)
Rotational constants (GHz): 0.845, 0.435, 0.341

COC(=O)C[C@@H](C)OC(=O)C[S@](C)=O, C8H14O5S

Frequencies (harmonic, cm-1): 28, 60, 74, 78, 97, 107, 143, 161, 174, 188, 202, 228, 245, 263, 291, 301, 333, 376, 389, 433, 475, 492, 560, 617, 686, 704, 731, 790, 827, 900, 912, 916, 950, 960, 994, 1006, 1038, 1092, 1104, 1140, 1164, 1173, 1192, 1220, 1236, 1243, 1271, 1320, 1345, 1349, 1399, 1416, 1426, 1445, 1446, 1464, 1481, 1481, 1495, 1498, 1507, 1515, 1779, 1786, 3045, 3047, 3062, 3068, 3086, 3113, 3124, 3133, 3138, 3156, 3159, 3159, 3160, 3183
Zero-point energy: 588 kJ/mol
Entropy at 298.15 K (vibrations below 60 cm^-1 counted as 60): 533.2 J/(mol K)
Rotational constants (GHz): 0.677, 0.607, 0.382

COC(=O)C[C@@H](C)OC(=O)C[N+](=O)[O-], C7H11NO6

Frequencies (harmonic, cm-1): 22, 28, 40, 41, 74, 102, 126, 148, 163, 174, 220, 242, 258, 296, 351, 385, 457, 469, 497, 593, 598, 602, 700, 718, 808, 864, 906, 921, 956, 962, 993, 1018, 1039, 1091, 1138, 1179, 1186, 1213, 1216, 1236, 1248, 1264, 1344, 1375, 1403, 1415, 1421, 1431, 1456, 1458, 1482, 1497, 1498, 1508, 1510, 1626, 1799, 1824, 3048, 3063, 3069, 3106, 3115, 3116, 3131, 3145, 3152, 3184, 3188
Zero-point energy: 508 kJ/mol
Entropy at 298.15 K (vibrations below 60 cm^-1 counted as 60): 523.1 J/(mol K)
Rotational constants (GHz): 1.162, 0.333, 0.279